# Conformers, calculated (isolated molecules, atoms numbered as in the SMILES, hydrogens last, from a machine-learned potential, ±0.4 kJ/mol)

## Fc1nonc1C(F)F

conformer	shape	ΔE (kJ/mol)
1	N5-C6-C7-F8 121°	0.0
2	N5-C6-C7-F8 60°	10.7

## CC(C)(C)c1cn[nH]c1CS[C@]1(CO)CCC[C@H]1NN

conformer	shape	ΔE (kJ/mol)
1	C1-C2-C5-C6 -58°; N8-C9-C10-S11 -30°; C9-C10-S11-C12 -75°; C10-S11-C12-C13 -53°; S11-C12-C13-O14 75°	0.0
2	C1-C2-C5-C6 -160°; N8-C9-C10-S11 -107°; C9-C10-S11-C12 83°; C10-S11-C12-C13 -30°; S11-C12-C13-O14 73°; hydrogen bond N8-H···O14 2.03 Å	6.0
3	C1-C2-C5-C6 112°; N8-C9-C10-S11 -24°; C9-C10-S11-C12 -84°; C10-S11-C12-C13 54°; S11-C12-C13-O14 176°	6.4
4	C1-C2-C5-C6 -153°; N8-C9-C10-S11 -112°; C9-C10-S11-C12 75°; C10-S11-C12-C13 -91°; S11-C12-C13-O14 64°; hydrogen bond N20-H···O14 2.00 Å	13.3
5	C1-C2-C5-C6 -4°; N8-C9-C10-S11 -25°; C9-C10-S11-C12 -85°; C10-S11-C12-C13 65°; S11-C12-C13-O14 -83°	15.8

## CC(C)(C)c1cn[nH]c1CS[C@]1(CO)CCC[C@@H]1NN

conformer	shape	ΔE (kJ/mol)
1	C1-C2-C5-C6 6°; N8-C9-C10-S11 -79°; C9-C10-S11-C12 139°; C10-S11-C12-C13 176°; S11-C12-C13-O14 67°	0.0
2	C1-C2-C5-C6 -7°; N8-C9-C10-S11 -22°; C9-C10-S11-C12 -63°; C10-S11-C12-C13 -37°; S11-C12-C13-O14 -58°	2.5
3	C1-C2-C5-C6 5°; N8-C9-C10-S11 -76°; C9-C10-S11-C12 140°; C10-S11-C12-C13 173°; S11-C12-C13-O14 67°	5.1
4	C1-C2-C5-C6 -4°; N8-C9-C10-S11 -27°; C9-C10-S11-C12 -81°; C10-S11-C12-C13 174°; S11-C12-C13-O14 67°	7.8
5	C1-C2-C5-C6 -123°; N8-C9-C10-S11 -36°; C9-C10-S11-C12 135°; C10-S11-C12-C13 70°; S11-C12-C13-O14 60°	17.4

## CS[C@H](CC(N)=O)NS(=O)(=O)c1nnc(NO)cc1C#N

conformer	shape	ΔE (kJ/mol)
1	C1-S2-C3-C4 -173°; S2-C3-C4-C5 178°; C3-C4-C5-N6 -75°; C4-C5-N6-H28 11°; S2-C3-N8-S9 -128°	0.0
2	C1-S2-C3-C4 67°; S2-C3-C4-C5 -74°; C3-C4-C5-N6 142°; C4-C5-N6-H28 173°; S2-C3-N8-S9 -72°; hydrogen bond N8-H···O7 2.02 Å	0.6
3	C1-S2-C3-C4 61°; S2-C3-C4-C5 160°; C3-C4-C5-N6 149°; C4-C5-N6-H28 -28°; S2-C3-N8-S9 148°	4.7
4	C1-S2-C3-C4 55°; S2-C3-C4-C5 165°; C3-C4-C5-N6 -11°; C4-C5-N6-H28 177°; S2-C3-N8-S9 -93°; hydrogen bond N6-H···O10 2.10 Å	7.6
5	C1-S2-C3-C4 -130°; S2-C3-C4-C5 71°; C3-C4-C5-N6 -153°; C4-C5-N6-H28 -179°; S2-C3-N8-S9 -153°	8.0

## C[S@](=O)CC(=S)C1CC1

conformer	shape	ΔE (kJ/mol)
1	C1-S2-C4-C5 50°; S2-C4-C5-S6 -110°; C4-C5-C7-C8 147°	0.0
2	C1-S2-C4-C5 -178°; S2-C4-C5-S6 104°; C4-C5-C7-C8 147°	5.8
3	C1-S2-C4-C5 48°; S2-C4-C5-S6 -90°; C4-C5-C7-C8 41°	10.9
4	C1-S2-C4-C5 -173°; S2-C4-C5-S6 75°; C4-C5-C7-C8 33°	11.3
5	C1-S2-C4-C5 -91°; S2-C4-C5-S6 87°; C4-C5-C7-C8 25°	11.8

## CO[C@H]1CC[C@]2(O)NSC[C@H]2NC1

conformer	shape	ΔE (kJ/mol)
1	C1-O2-C3-C4 68°; C5-C6-O7-H22 42°; hydrogen bond O7-H···O2 1.81 Å	0.0
2	C1-O2-C3-C4 169°; C5-C6-O7-H22 -86°	11.5
3	C1-O2-C3-C4 81°; C5-C6-O7-H22 89°; hydrogen bond O7-H···N12 2.02 Å	11.8
4	C1-O2-C3-C4 172°; C5-C6-O7-H22 53°; hydrogen bond O7-H···O2 1.88 Å	15.1